Calculated conformers of C=CC[C@](O)(C#N)SC (gas phase, atoms numbered as in the SMILES, hydrogens last, machine-learned potential, ±0.4 kJ/mol):

| conformer | shape | relative energy (kJ/mol) |
| --- | --- | --- |
| 1 | C1-C2-C3-C4 124°; C2-C3-C4-O5 175°; C3-C4-O5-H15 69°; C3-C4-S8-C9 177° | 0.0 |
| 2 | C1-C2-C3-C4 120°; C2-C3-C4-O5 56°; C3-C4-O5-H15 73°; C3-C4-S8-C9 173° | 0.4 |
| 3 | C1-C2-C3-C4 -109°; C2-C3-C4-O5 175°; C3-C4-O5-H15 70°; C3-C4-S8-C9 174° | 0.6 |
| 4 | C1-C2-C3-C4 130°; C2-C3-C4-O5 -178°; C3-C4-O5-H15 175°; C3-C4-S8-C9 -53° | 0.9 |
| 5 | C1-C2-C3-C4 -112°; C2-C3-C4-O5 -180°; C3-C4-O5-H15 177°; C3-C4-S8-C9 -55° | 1.9 |